## Electron affinities of radicals, computed (isolated molecules, 298.15 K, from a machine-learned potential, ±0.6 kcal/mol)

{"radical": "CS(=O)(=O)N1CCC(C(F)(F)F)[CH]C1=O", "anion": "CS(=O)(=O)N1CCC(C(F)(F)F)[CH-]C1=O", "electron_affinity_kcal_per_mol": 61.0}
{"radical": "[CH2]S(=O)(=O)N1CCC(C(F)(F)F)CC1=O", "anion": "[CH2-]S(=O)(=O)N1CCC(C(F)(F)F)CC1=O", "electron_affinity_kcal_per_mol": 63.0}